Calculated conformers (gas phase, atoms numbered as in the SMILES, hydrogens last, ±0.004 eV)

**CN(/C=C/c1ccncc1)CP(C)C**

{"conformer": "1", "shape": "C1-N2-C3-C4 -4°; C3-C4-C5-C6 -168°; C1-N2-C11-P12 -65°; N2-C11-P12-C13 -176°", "delta_e_ev": 0.000}
{"conformer": "2", "shape": "C1-N2-C3-C4 3°; C3-C4-C5-C6 -173°; C1-N2-C11-P12 -89°; N2-C11-P12-C13 48°", "delta_e_ev": 0.033}
{"conformer": "3", "shape": "C1-N2-C3-C4 3°; C3-C4-C5-C6 180°; C1-N2-C11-P12 -90°; N2-C11-P12-C13 48°", "delta_e_ev": 0.033}
{"conformer": "4", "shape": "C1-N2-C3-C4 -10°; C3-C4-C5-C6 178°; C1-N2-C11-P12 153°; N2-C11-P12-C13 -176°", "delta_e_ev": 0.051}
{"conformer": "5", "shape": "C1-N2-C3-C4 177°; C3-C4-C5-C6 12°; C1-N2-C11-P12 82°; N2-C11-P12-C13 78°", "delta_e_ev": 0.065}

**CN(/C=C\c1ccncc1)CP(C)C**

{"conformer": "1", "shape": "C1-N2-C3-C4 -19°; C3-C4-C5-C6 -36°; C1-N2-C11-P12 80°; N2-C11-P12-C13 177°", "delta_e_ev": 0.000}
{"conformer": "2", "shape": "C1-N2-C3-C4 177°; C3-C4-C5-C6 -31°; C1-N2-C11-P12 75°; N2-C11-P12-C13 99°", "delta_e_ev": 0.019}
{"conformer": "3", "shape": "C1-N2-C3-C4 -176°; C3-C4-C5-C6 -153°; C1-N2-C11-P12 79°; N2-C11-P12-C13 163°", "delta_e_ev": 0.047}
{"conformer": "4", "shape": "C1-N2-C3-C4 22°; C3-C4-C5-C6 38°; C1-N2-C11-P12 -89°; N2-C11-P12-C13 78°", "delta_e_ev": 0.057}

**CN(/C=C\c1ccncc1)C[SiH3]**

{"conformer": "1", "shape": "C1-N2-C3-C4 177°; C3-C4-C5-C6 -151°; C1-N2-C11-Si12 -91°", "delta_e_ev": 0.000}
{"conformer": "2", "shape": "C1-N2-C3-C4 -54°; C3-C4-C5-C6 -24°; C1-N2-C11-Si12 76°", "delta_e_ev": 0.027}

**COC(=O)/C=C\N(C)CC(N)=O**

{"conformer": "1", "shape": "C1-O2-C3-O4 -2°; O2-C3-C5-C6 168°; C5-C6-N7-C8 -23°; C6-N7-C9-C10 -91°; N7-C9-C10-N11 5°; hydrogen bond N11-H···O4 2.08 Å", "delta_e_ev": 0.000}
{"conformer": "2", "shape": "C1-O2-C3-O4 0°; O2-C3-C5-C6 -176°; C5-C6-N7-C8 -178°; C6-N7-C9-C10 -115°; N7-C9-C10-N11 98°; hydrogen bond N11-H···O4 1.90 Å", "delta_e_ev": 0.019}